**Electron affinities of radicals (calculated, gas phase, 298.15 K, machine-learned potential, ±0.5 kcal/mol)**

| radical | anion | electron affinity (kcal/mol) |
| --- | --- | --- |
| [O]Cc1ncccc1Cl | [O-]Cc1ncccc1Cl | 49.7 |
| CCc1ccnc(C([NH])=O)c1 | CCc1ccnc(C([NH-])=O)c1 | 67.0 |
| [CH2]S(=O)(=O)c1cocc1C(N)=O | [CH2-]S(=O)(=O)c1cocc1C(N)=O | 65.7 |
| CS(=O)(=O)c1cocc1C([NH])=O | CS(=O)(=O)c1cocc1C([NH-])=O | 81.6 |
| C1=N[N]c2cnccc21 | c1cc2cn[n-]c2cn1 | 73.6 |
| [CH2]C(=O)C(O)C(=O)OCCc1ccccc1 | [CH2-]C(=O)C(O)C(=O)OCCc1ccccc1 | 60.0 |
| CC(=O)[C](O)C(=O)OCCc1ccccc1 | CC(=O)[C-](O)C(=O)OCCc1ccccc1 | 52.8 |
| CC(=O)C([O])C(=O)OCCc1ccccc1 | CC(=O)C([O-])C(=O)OCCc1ccccc1 | 63.9 |
| [O]C1CC(S)CCC1C(F)(F)F | [O-]C1CC(S)CCC1C(F)(F)F | 61.2 |
| OC1CC([S])CCC1C(F)(F)F | OC1CC([S-])CCC1C(F)(F)F | 56.4 |
| CO[CH]C(=O)C1CCO1 | CO[CH-]C(=O)C1CCO1 | 37.1 |
| COCC(=O)[C]1CCO1 | COCC(=O)[C-]1CCO1 | 31.0 |
| CCc1c([S])cccc1OC | CCc1c([S-])cccc1OC | 55.0 |
| [O]CCCc1cccc(S)c1 | [O-]CCCc1cccc(S)c1 | 52.1 |
| OCCCc1cccc([S])c1 | OCCCc1cccc([S-])c1 | 57.1 |
| [CH2]C(=O)OC(C)c1ccc(C(F)(F)F)cc1 | [CH2-]C(=O)OC(C)c1ccc(C(F)(F)F)cc1 | 49.2 |
| CC(C)(C)c1cnccc1C([O])=O | CC(C)(C)c1cnccc1C(=O)[O-] | 91.7 |